Deprotonation enthalpies, calculated (gas phase, 298.15 K, ±2 kJ/mol)

CCCN(C)C=CB(O)O:

| ion formed | atom | deprotonation enthalpy (kJ/mol) |
| --- | --- | --- |
| CCCN(C)C=CB([O-])O | O | 1520.8 |

CCCN(C)C=Cc1ccc(N)cc1:

| ion formed | atom | deprotonation enthalpy (kJ/mol) |
| --- | --- | --- |
| CCCN(C)C=Cc1ccc([NH-])cc1 | N | 1529.5 |

CCN(C)C=CCN:

| ion formed | atom | deprotonation enthalpy (kJ/mol) |
| --- | --- | --- |
| CCN(C)C=CC[NH-] | N | 1660.3 |